Calculated reaction enthalpies from bond strengths (gas phase, 298.15 K, bond dissociation enthalpies in kJ/mol, machine-learned potential, ±2 kJ/mol)

O=[N+]([O-])c1ccncn1 + [H][H] (hydrogen) → O=[NH+][O-] + c1cncnc1 (pyrimidine); broken N-C in O=[N+]([O-])c1ccncn1 265.4, H-H in [H][H] (hydrogen) 435.4; formed N-H in O=[NH+][O-] 294.5, C-H in c1cncnc1 (pyrimidine) 446.1; ΔH 700.8 - 740.6 = -39.8 kJ/mol

O=[N+]([O-])c1ncccn1 + O (water) → Oc1ncccn1 + O=[NH+][O-]; broken C-N in O=[N+]([O-])c1ncccn1 264.9, O-H in O (water) 496.4; formed C-O in Oc1ncccn1 493.7, N-H in O=[NH+][O-] 294.5; ΔH 761.3 - 788.2 = -26.9 kJ/mol